**Computed effects of one substituent (isolated molecules, 298.15 K, ±0.5 kcal/mol)**

Hydration of the carbonyl group with O:

| substituent | molecule | product | reaction enthalpy (kcal/mol) |
| --- | --- | --- | --- |
| carboxy | COCC(=O)C(=O)O | COCC(O)(O)C(=O)O | -10.4 |
| fluoromethyl | COCC(=O)CF | COCC(O)(O)CF | -9.9 |
| chloromethyl | COCC(=O)CCl | COCC(O)(O)CCl | -9.7 |
| H | COCC=O | COCC(O)O | -9.1 |
| methyl | COCC(C)=O | COCC(C)(O)O | -7.6 |
| hydroxymethyl | COCC(=O)CO | COCC(O)(O)CO | -7.6 |
| vinyl | C=CC(=O)COC | C=CC(O)(O)COC | -6.5 |

Proton affinity:

| substituent | molecule | product | proton affinity (kcal/mol) |
| --- | --- | --- | --- |
| nitro | O=C(O)CSC[N+](=O)[O-] | O=C(O)C[SH+]C[N+](=O)[O-] | 182.1 |
| cyano | N#CCSCC(=O)O | N#CC[SH+]CC(=O)O | 184.7 |
| trifluoromethyl | O=C(O)CSCC(F)(F)F | O=C(O)C[SH+]CC(F)(F)F | 187.7 |
| fluoro | O=C(O)CSCF | O=C(O)C[SH+]CF | 188.3 |
| chloro | O=C(O)CSCCl | O=C(O)C[SH+]CCl | 189.6 |
| bromo | O=C(O)CSCBr | O=C(O)C[SH+]CBr | 190.2 |
| methylsulfonyl | CS(=O)(=O)CSCC(=O)O | CS(=O)(=O)C[SH+]CC(=O)O | 191.8 |
| formyl | O=CCSCC(=O)O | O=CC[SH+]CC(=O)O | 193.8 |
| carboxy | O=C(O)CSCC(=O)O | O=C(O)C[SH+]CC(=O)O | 194.6 |
| mercapto | O=C(O)CSCS | O=C(O)C[SH+]CS | 194.8 |
| hydroxy | O=C(O)CSCO | O=C(O)C[SH+]CO | 194.9 |
| acetoxy | CC(=O)OCSCC(=O)O | CC(=O)OC[SH+]CC(=O)O | 195.1 |
| ethynyl | C#CCSCC(=O)O | C#CC[SH+]CC(=O)O | 195.7 |
| methoxy | COCSCC(=O)O | COC[SH+]CC(=O)O | 197.0 |
| carbamoyl | NC(=O)CSCC(=O)O | NC(=O)C[SH+]CC(=O)O | 197.1 |
| H | CSCC(=O)O | C[SH+]CC(=O)O | 197.5 |
| methylthio | CSCSCC(=O)O | CSC[SH+]CC(=O)O | 197.7 |
| methoxycarbonyl | COC(=O)CSCC(=O)O | COC(=O)C[SH+]CC(=O)O | 198.7 |
| acetyl | CC(=O)CSCC(=O)O | CC(=O)C[SH+]CC(=O)O | 198.9 |
| vinyl | C=CCSCC(=O)O | C=CC[SH+]CC(=O)O | 199.0 |
| hydroxymethyl | O=C(O)CSCCO | O=C(O)C[SH+]CCO | 199.4 |
| methyl | CCSCC(=O)O | CC[SH+]CC(=O)O | 200.3 |
| isopropyl | CC(C)CSCC(=O)O | CC(C)C[SH+]CC(=O)O | 201.4 |
| ethyl | CCCSCC(=O)O | CCC[SH+]CC(=O)O | 201.4 |
| amino | NCSCC(=O)O | NC[SH+]CC(=O)O | 201.4 |
| acetamido | CC(=O)NCSCC(=O)O | CC(=O)NC[SH+]CC(=O)O | 201.6 |
| phenyl | O=C(O)CSCc1ccccc1 | O=C(O)C[SH+]Cc1ccccc1 | 201.7 |
| cyclopropyl | O=C(O)CSCC1CC1 | O=C(O)C[SH+]CC1CC1 | 202.3 |
| tert-butyl | CC(C)(C)CSCC(=O)O | CC(C)(C)C[SH+]CC(=O)O | 202.8 |
| 4-methylphenyl | Cc1ccc(CSCC(=O)O)cc1 | Cc1ccc(C[SH+]CC(=O)O)cc1 | 203.7 |
| benzyl | O=C(O)CSCCc1ccccc1 | O=C(O)C[SH+]CCc1ccccc1 | 204.2 |
| aminomethyl | NCCSCC(=O)O | NCC[SH+]CC(=O)O | 205.7 |